Bonds broken and formed (computed, isolated molecules, 298.15 K, bond dissociation enthalpies in kJ/mol, from a machine-learned potential, ±1.8 kJ/mol):

NN1C=CCC1 + Cl -> ClN1C=CCC1 + N: ΔH 11 kJ/mol
  broken: N-N in NN1C=CCC1 201, Cl-H in Cl 431
  formed: N-Cl in ClN1C=CCC1 172, N-H in N 449